**Calculated conformers (isolated molecules, atoms numbered as in the SMILES, hydrogens last, ±0.004 eV)**

CO[C@H]1C[C@H](C)[C@@](NC(C)=O)(C(N)=O)[C@H]1S(C)(=O)=O:

{"conformer": "1", "shape": "C1-O2-C3-C4 145°; C5-C7-N8-C9 -65°; C7-N8-C9-C10 -179°; C5-C7-C12-N13 48°; C7-C12-N13-H34 166°; hydrogen bond N8-H···O14 1.96 Å; hydrogen bond N13-H···O2 1.96 Å", "relative_energy_ev": 0.000}
{"conformer": "2", "shape": "C1-O2-C3-C4 87°; C5-C7-N8-C9 -65°; C7-N8-C9-C10 -177°; C5-C7-C12-N13 50°; C7-C12-N13-H34 24°; hydrogen bond N8-H···O14 1.95 Å; hydrogen bond N13-H···O2 1.96 Å", "relative_energy_ev": 0.026}
{"conformer": "3", "shape": "C1-O2-C3-C4 75°; C5-C7-N8-C9 49°; C7-N8-C9-C10 179°; C5-C7-C12-N13 -69°; C7-C12-N13-H34 -3°; hydrogen bond N8-H···O19 1.99 Å; hydrogen bond N13-H···O11 1.90 Å", "relative_energy_ev": 0.153}
{"conformer": "4", "shape": "C1-O2-C3-C4 80°; C5-C7-N8-C9 -64°; C7-N8-C9-C10 -180°; C5-C7-C12-N13 -161°; C7-C12-N13-H34 -34°; hydrogen bond N13-H···O18 1.99 Å", "relative_energy_ev": 0.255}
{"conformer": "5", "shape": "C1-O2-C3-C4 73°; C5-C7-N8-C9 62°; C7-N8-C9-C10 175°; C5-C7-C12-N13 -159°; C7-C12-N13-H34 169°; hydrogen bond N8-H···O18 2.08 Å", "relative_energy_ev": 0.268}

CO[C@H]1C[C@@H](C)[C@](NC(C)=O)(C(N)=O)[C@@H]1S(C)(=O)=O:

{"conformer": "1", "shape": "C1-O2-C3-C4 80°; C5-C7-N8-C9 -49°; C7-N8-C9-C10 -179°; C5-C7-C12-N13 79°; C7-C12-N13-H34 -6°; hydrogen bond N8-H···O19 2.04 Å; hydrogen bond N13-H···O11 1.91 Å", "relative_energy_ev": 0.000}
{"conformer": "2", "shape": "C1-O2-C3-C4 73°; C5-C7-N8-C9 -63°; C7-N8-C9-C10 -172°; C5-C7-C12-N13 157°; C7-C12-N13-H34 167°; hydrogen bond N8-H···O19 2.11 Å", "relative_energy_ev": 0.047}
{"conformer": "3", "shape": "C1-O2-C3-C4 74°; C5-C7-N8-C9 -63°; C7-N8-C9-C10 -173°; C5-C7-C12-N13 157°; C7-C12-N13-H34 18°; hydrogen bond N8-H···O18 2.11 Å", "relative_energy_ev": 0.047}
{"conformer": "4", "shape": "C1-O2-C3-C4 166°; C5-C7-N8-C9 -180°; C7-N8-C9-C10 161°; C5-C7-C12-N13 -60°; C7-C12-N13-H34 178°; hydrogen bond N13-H···O19 1.88 Å", "relative_energy_ev": 0.115}
{"conformer": "5", "shape": "C1-O2-C3-C4 70°; C5-C7-N8-C9 162°; C7-N8-C9-C10 -177°; C5-C7-C12-N13 161°; C7-C12-N13-H34 22°; hydrogen bond N13-H···O11 1.97 Å", "relative_energy_ev": 0.218}

C=C(C)[C@H](Cl)CCO:

{"conformer": "1", "shape": "C1-C2-C4-Cl5 -115°; C2-C4-C6-C7 -171°; C4-C6-C7-O8 61°; C6-C7-O8-H19 -173°", "relative_energy_ev": 0.000}
{"conformer": "2", "shape": "C1-C2-C4-Cl5 -117°; C2-C4-C6-C7 -61°; C4-C6-C7-O8 -62°; C6-C7-O8-H19 177°", "relative_energy_ev": 0.012}
{"conformer": "3", "shape": "C1-C2-C4-Cl5 -116°; C2-C4-C6-C7 -54°; C4-C6-C7-O8 -57°; C6-C7-O8-H19 83°", "relative_energy_ev": 0.025}
{"conformer": "4", "shape": "C1-C2-C4-Cl5 -115°; C2-C4-C6-C7 -169°; C4-C6-C7-O8 60°; C6-C7-O8-H19 69°", "relative_energy_ev": 0.027}
{"conformer": "5", "shape": "C1-C2-C4-Cl5 113°; C2-C4-C6-C7 -174°; C4-C6-C7-O8 61°; C6-C7-O8-H19 -171°", "relative_energy_ev": 0.028}

C[Si](C)(C)c1scnc1[C@](O)(F)Br:

{"conformer": "1", "shape": "C1-Si2-C5-S6 105°; N8-C9-C10-O11 -29°; C9-C10-O11-H24 26°; hydrogen bond O11-H···N8 2.07 Å", "relative_energy_ev": 0.000}
{"conformer": "2", "shape": "C1-Si2-C5-S6 7°; N8-C9-C10-O11 160°; C9-C10-O11-H24 172°", "relative_energy_ev": 0.120}
{"conformer": "3", "shape": "C1-Si2-C5-S6 -122°; N8-C9-C10-O11 -44°; C9-C10-O11-H24 170°", "relative_energy_ev": 0.126}